## Bond dissociation enthalpies, calculated (gas phase, 298.15 K, ±0.5 kcal/mol)

### CC(CS)CC(=O)O

bond: radicals formed | bond dissociation enthalpy (kcal/mol)
C-S: [CH2]C(C)CC(=O)O + [SH] (sulfanyl radical) | 75.6
C-C: C[CH]CC(=O)O + [CH2]S | 82.8
C-C: C[CH]CS + [CH2]C(=O)O | 84.1
S-H: CC(C[S])CC(=O)O + [H] (hydrogen atom) | 86.5
C-C: [CH3] (methyl radical) + O=C(O)C[CH]CS | 88.6
C-C: [CH2]C(C)CS + O=[C]O | 93.9
C-H: CC([CH]S)CC(=O)O + [H] (hydrogen atom) | 94.4
C-H: CC([CH]C(=O)O)CS + [H] (hydrogen atom) | 94.9
C-H: C[C](CS)CC(=O)O + [H] (hydrogen atom) | 96.7
C-H: [CH2]C(CS)CC(=O)O + [H] (hydrogen atom) | 102.3
C-O: CC(CS)C[C]=O + [OH] (hydroxyl radical) | 109.6
O-H: CC(CS)CC([O])=O + [H] (hydrogen atom) | 109.7

### CC(CS)CC(F)(F)F

C-S: [CH2]C(C)CC(F)(F)F + [SH] (sulfanyl radical) | 75.6
C-C: C[CH]CC(F)(F)F + [CH2]S | 81.9
S-H: CC(C[S])CC(F)(F)F + [H] (hydrogen atom) | 87.0
C-C: [CH3] (methyl radical) + FC(F)(F)C[CH]CS | 87.7
C-C: C[CH]CS + [CH2]C(F)(F)F | 90.0
C-H: CC([CH]S)CC(F)(F)F + [H] (hydrogen atom) | 94.7
C-H: C[C](CS)CC(F)(F)F + [H] (hydrogen atom) | 96.4
C-C: [CH2]C(C)CS + F[C](F)F | 101.3
C-H: CC([CH]C(F)(F)F)CS + [H] (hydrogen atom) | 101.9
C-H: [CH2]C(CS)CC(F)(F)F + [H] (hydrogen atom) | 102.3
C-F: CC(CS)C[C](F)F + [F] (fluorine atom) | 127.1

### CC(CS)CCc1ccccc1

C-S: [CH2]C(C)CCc1ccccc1 + [SH] (sulfanyl radical) | 75.1
C-C: [CH2]C(C)CS + [CH2]c1ccccc1 (benzyl radical) | 77.7
C-C: C[CH]CCc1ccccc1 + [CH2]S | 82.3
S-H: CC(C[S])CCc1ccccc1 + [H] (hydrogen atom) | 86.6
C-C: C[CH]CS + [CH2]Cc1ccccc1 | 87.4
C-H: CC(CS)C[CH]c1ccccc1 + [H] (hydrogen atom) | 87.4
C-C: [CH3] (methyl radical) + SC[CH]CCc1ccccc1 | 87.4
C-H: CC([CH]S)CCc1ccccc1 + [H] (hydrogen atom) | 94.3
C-H: C[C](CS)CCc1ccccc1 + [H] (hydrogen atom) | 95.4
C-H: CC([CH]Cc1ccccc1)CS + [H] (hydrogen atom) | 99.0
C-H: [CH2]C(CS)CCc1ccccc1 + [H] (hydrogen atom) | 101.4
C-C: [CH2]CC(C)CS + [c]1ccccc1 (phenyl radical) | 102.7
C-H: CC(CS)CCc1[c]cccc1 + [H] (hydrogen atom) | 112.3
C-H: CC(CS)CCc1c[c]ccc1 + [H] (hydrogen atom) | 112.4
C-H: CC(CS)CCc1cc[c]cc1 + [H] (hydrogen atom) | 112.9

### CC(CS)CN(C)C

C-S: [CH2]C(C)CN(C)C + [SH] (sulfanyl radical) | 76.1
C-N: C[N]CC(C)CS + [CH3] (methyl radical) | 78.3
C-C: C[CH]CS + [CH2]N(C)C | 79.9
C-N: [CH2]C(C)CS + C[N]C | 80.9
C-C: C[CH]CN(C)C + [CH2]S | 83.1
S-H: CC(C[S])CN(C)C + [H] (hydrogen atom) | 84.4
C-C: [CH3] (methyl radical) + CN(C)C[CH]CS | 87.8
C-H: [CH2]N(C)CC(C)CS + [H] (hydrogen atom) | 92.7
C-H: CC([CH]N(C)C)CS + [H] (hydrogen atom) | 92.9
C-H: C[C](CS)CN(C)C + [H] (hydrogen atom) | 95.2
C-H: CC([CH]S)CN(C)C + [H] (hydrogen atom) | 95.3
C-H: [CH2]C(CS)CN(C)C + [H] (hydrogen atom) | 102.3

### CC(CS)CS

C-S: [CH2]C(C)CS + [SH] (sulfanyl radical) | 75.8
C-C: C[CH]CS + [CH2]S | 81.6
S-H: CC(C[S])CS + [H] (hydrogen atom) | 86.8
C-C: [CH3] (methyl radical) + SC[CH]CS | 87.2
C-H: C[C](CS)CS + [H] (hydrogen atom) | 94.5
C-H: CC([CH]S)CS + [H] (hydrogen atom) | 94.9
C-H: [CH2]C(CS)CS + [H] (hydrogen atom) | 102.0

### CC(C[N+](=O)[O-])CC(F)(F)F

C-N: [CH2]C(C)CC(F)(F)F + O=[N+][O-] | 61.5
C-C: C[CH]CC(F)(F)F + [CH2][N+](=O)[O-] | 87.8
C-C: [CH3] (methyl radical) + O=[N+]([O-])C[CH]CC(F)(F)F | 89.0
C-C: C[CH]C[N+](=O)[O-] + [CH2]C(F)(F)F | 89.7
C-H: C[C](C[N+](=O)[O-])CC(F)(F)F + [H] (hydrogen atom) | 96.1
C-H: CC([CH][N+](=O)[O-])CC(F)(F)F + [H] (hydrogen atom) | 97.6
C-C: [CH2]C(C)C[N+](=O)[O-] + F[C](F)F | 99.7
C-H: CC([CH]C(F)(F)F)C[N+](=O)[O-] + [H] (hydrogen atom) | 102.0
C-H: [CH2]C(C[N+](=O)[O-])CC(F)(F)F + [H] (hydrogen atom) | 102.8
C-F: CC(C[C](F)F)C[N+](=O)[O-] + [F] (fluorine atom) | 126.7

### CC(C[N+](=O)[O-])CS(C)(=O)=O

C-N: [CH2]C(C)CS(C)(=O)=O + O=[N+][O-] | 62.6
C-S: [CH2]C(C)C[N+](=O)[O-] + C[S](=O)=O | 71.8
C-S: CC(C[N+](=O)[O-])C[S](=O)=O + [CH3] (methyl radical) | 72.6
C-C: [CH3] (methyl radical) + CS(=O)(=O)C[CH]C[N+](=O)[O-] | 87.2
C-C: C[CH]CS(C)(=O)=O + [CH2][N+](=O)[O-] | 87.2
C-C: C[CH]C[N+](=O)[O-] + [CH2]S(C)(=O)=O | 91.0
C-H: C[C](C[N+](=O)[O-])CS(C)(=O)=O + [H] (hydrogen atom) | 95.4
C-H: CC([CH][N+](=O)[O-])CS(C)(=O)=O + [H] (hydrogen atom) | 98.3
C-H: CC([CH]S(C)(=O)=O)C[N+](=O)[O-] + [H] (hydrogen atom) | 99.5
C-H: [CH2]C(C[N+](=O)[O-])CS(C)(=O)=O + [H] (hydrogen atom) | 102.6
C-H: [CH2]S(=O)(=O)CC(C)C[N+](=O)[O-] + [H] (hydrogen atom) | 104.8

### CC(C[N+](=O)[O-])C[N+](=O)[O-]

C-N: [CH2]C(C)C[N+](=O)[O-] + O=[N+][O-] | 60.1
C-C: C[CH]C[N+](=O)[O-] + [CH2][N+](=O)[O-] | 87.4
C-C: [CH3] (methyl radical) + O=[N+]([O-])C[CH]C[N+](=O)[O-] | 89.5
C-H: C[C](C[N+](=O)[O-])C[N+](=O)[O-] + [H] (hydrogen atom) | 96.4
C-H: CC([CH][N+](=O)[O-])C[N+](=O)[O-] + [H] (hydrogen atom) | 97.9
C-H: [CH2]C(C[N+](=O)[O-])C[N+](=O)[O-] + [H] (hydrogen atom) | 102.7